## Bond dissociation enthalpy by substituent (computed, isolated molecules, 298.15 K, ±0.6 kcal/mol)

| substituent | molecule | product | bond dissociation enthalpy (kcal/mol) |
| --- | --- | --- | --- |
| tert-butyl | CC(C)(C)c1cccc(S(=O)(=O)NCC2CC2)c1 | CC(C)(C)c1c[c]cc(S(=O)(=O)NCC2CC2)c1 + [H] | 111.9 |
| amino | Nc1cccc(S(=O)(=O)NCC2CC2)c1 | Nc1c[c]cc(S(=O)(=O)NCC2CC2)c1 + [H] | 112.9 |
| hydroxymethyl | O=S(=O)(NCC1CC1)c1cccc(CO)c1 | O=S(=O)(NCC1CC1)c1c[c]cc(CO)c1 + [H] | 113.1 |
| carbamoyl | NC(=O)c1cccc(S(=O)(=O)NCC2CC2)c1 | NC(=O)c1c[c]cc(S(=O)(=O)NCC2CC2)c1 + [H] | 113.3 |
| methylsulfonyl | CS(=O)(=O)c1cccc(S(=O)(=O)NCC2CC2)c1 | CS(=O)(=O)c1c[c]cc(S(=O)(=O)NCC2CC2)c1 + [H] | 113.6 |